**Isomers (calculated, gas phase, 298.15 K)**

**C3H7BF3NO3 (±0.5 kcal/mol)**

isomer: relative enthalpy (kcal/mol)
N[C@@H](COC(F)(F)F)B(O)O: 3.8
N[C@@](O)(CC(F)(F)F)B(O)O: 0.0

**C8H15BF2O2 (±0.2 kcal/mol)**

OB(O)[C@@H]1CCCCC[C@H]1C(F)F: 0.1
OB(O)[C@@H]1CCCCC[C@@H]1C(F)F: 0.0

**C5H8F2Si (±0.18 kcal/mol)**

C=C(/C=C/[SiH3])C(F)F: 0.0
C=C(/C=C\[SiH3])C(F)F: 2.6

**C16H30N4O2 (±0.3 kcal/mol)**

CC(C)[C@@H](C)Oc1ccn([C@H](O)N2CCC[C@@H](N(C)C)C2)n1: 4.4
CC(C)[C@@H](C)Oc1ccn([C@@H](O)N2CCC[C@H](N(C)C)C2)n1: 0.0
CC(C)[C@@H](C)Oc1ccn([C@@H](O)N2CCC[C@@H](N(C)C)C2)n1: 2.4
CC(C)[C@@H](C)Oc1ccn([C@H](O)N2CCC[C@H](N(C)C)C2)n1: 2.7

**C10H16ClNO3 (±0.2 kcal/mol)**

CC(=O)N(C(C)=O)[C@@H]1CCOC[C@H](Cl)C1: 0.0
CC(=O)N(C(C)=O)[C@@H]1CCOC[C@@H](Cl)C1: 0.1

**C9H16O (±0.2 kcal/mol)**

C=CC[C@@H]1CC[C@H]1COC: 0.0
C=CC[C@@H]1CC[C@@H]1COC: 1.3